# Computed geometry (gas phase, Å, at the energy minimum)

39
C13H18N2O4S2
C 0.7161 -0.8387 2.4870
H -2.2793 1.5624 -0.4567
S 2.8903 0.6826 1.8746
C 1.1957 1.1691 -0.7029
H -1.5185 -0.6707 -3.1105
C -0.6218 -0.3161 0.0834
C -2.3813 0.7720 -1.1987
H -4.6721 -1.1882 0.9877
C 3.9869 -0.3113 0.9152
O 3.1710 0.4531 3.2606
C -2.5946 -1.7437 0.8708
C -1.2261 -1.1377 1.0514
N -1.1802 -0.0187 -1.1947
H 0.6865 4.2512 -1.3801
H 1.0688 2.9896 -2.5882
H -2.7956 -2.3634 1.7463
C -3.7227 -0.7169 0.7354
C 0.6228 0.2604 0.3441
H 0.8598 -0.9041 -2.5538
C -1.1312 -1.1056 -2.1881
O 2.9137 2.0123 1.3387
O 2.0485 0.8328 -1.4901
C 1.2972 -0.0155 1.5336
O 0.6476 2.3746 -0.6490
H 3.9294 -1.3369 1.2694
H -2.4987 1.2314 -2.1809
N 0.1798 -1.6420 -2.4209
H -3.5726 0.1145 1.4260
H -1.7948 -1.9318 -1.9199
H 1.2398 -1.0263 3.4130
C 1.2143 3.3235 -1.5642
H 3.7056 -0.2251 -0.1314
S -3.9727 -0.0861 -0.9351
H 2.2758 3.4348 -1.3608
C -0.5404 -1.3765 2.2431
H 0.4904 -2.2017 -1.6395
H 4.9808 0.0975 1.0858
H -1.0032 -2.0003 2.9963
H -2.6153 -2.4046 0.0032

Structure: COC(=O)c1c(S(C)(=O)=O)ccc2c1N(CN)CSCC2